Bond lengths and angles (computed, isolated molecules, atoms numbered as in the SMILES, hydrogens last)

N#Cc1ccc(C#N)s1

bond: length (Å)
N1#C2: 1.159
C2-C3: 1.420
C3:C4: 1.375
C4:C5: 1.410
C5:C6: 1.374
C6-C7: 1.420
C7#N8: 1.159
C6:S9: 1.716
S9:C3: 1.716

angle: value (degrees)
N1-C2-C3: 179.7
C2-C3-C4: 126.9
C2-C3-S9: 120.6
C4-C3-S9: 112.5
C3-C4-C5: 112.1
C4-C5-C6: 112.1
C5-C6-C7: 126.9
C5-C6-S9: 112.5
C7-C6-S9: 120.7
C6-C7-N8: 179.9
C6-S9-C3: 90.9

N#Cc1ccc(N)s1

bond: length (Å)
N1#C2: 1.160
C2-C3: 1.415
C3:C4: 1.369
C4:C5: 1.415
C5:C6: 1.372
C6-N7: 1.387
C6:S8: 1.723
S8:C3: 1.732

angle: value (degrees)
N1-C2-C3: 179.5
C2-C3-C4: 127.8
C2-C3-S8: 120.8
C4-C3-S8: 111.4
C3-C4-C5: 113.0
C4-C5-C6: 112.4
C5-C6-N7: 128.0
C5-C6-S8: 111.8
N7-C6-S8: 120.0
C6-S8-C3: 91.4

NC(=O)c1ccc(Br)s1

bond: length (Å)
N1-C2: 1.363
C2=O3: 1.217
C2-C4: 1.478
C4:C5: 1.371
C5:C6: 1.417
C6:C7: 1.367
C7-Br8: 1.866
C7:S9: 1.710
S9:C4: 1.718

angle: value (degrees)
N1-C2-O3: 122.8
N1-C2-C4: 116.0
O3-C2-C4: 121.2
C2-C4-C5: 131.0
C2-C4-S9: 117.1
C5-C4-S9: 111.9
C4-C5-C6: 112.9
C5-C6-C7: 111.0
C6-C7-Br8: 126.3
C6-C7-S9: 113.4
Br8-C7-S9: 120.3
C7-S9-C4: 90.8

NCc1ccc(-c2ccccc2)s1

bond: length (Å)
N1-C2: 1.463
C2-C3: 1.501
C3:C4: 1.367
C4:C5: 1.420
C5:C6: 1.370
C6-C7: 1.465
C7:C8: 1.398
C8:C9: 1.389
C9:C10: 1.390
C10:C11: 1.391
C11:C12: 1.388
C6:S13: 1.727
S13:C3: 1.722
C12:C7: 1.399

angle: value (degrees)
N1-C2-C3: 115.7
C2-C3-C4: 128.1
C2-C3-S13: 121.4
C4-C3-S13: 110.5
C3-C4-C5: 113.3
C4-C5-C6: 113.1
C5-C6-C7: 128.4
C5-C6-S13: 110.3
C7-C6-S13: 121.3
C6-C7-C8: 121.2
C6-C7-C12: 120.1
C8-C7-C12: 118.6
C7-C8-C9: 120.7
C8-C9-C10: 120.3

NCc1ccc(Br)s1

bond: length (Å)
N1-C2: 1.461
C2-C3: 1.502
C3:C4: 1.366
C4:C5: 1.425
C5:C6: 1.362
C6-Br7: 1.867
C6:S8: 1.717
S8:C3: 1.727

angle: value (degrees)
N1-C2-C3: 115.7
C2-C3-C4: 128.2
C2-C3-S8: 121.1
C4-C3-S8: 110.7
C3-C4-C5: 113.7
C4-C5-C6: 111.4
C5-C6-Br7: 127.0
C5-C6-S8: 112.5
Br7-C6-S8: 120.5
C6-S8-C3: 91.7

NCc1ccc(S)s1

bond: length (Å)
N1-C2: 1.460
C2-C3: 1.495
C3:C4: 1.368
C4:C5: 1.420
C5:C6: 1.368
C6-S7: 1.755
C6:S8: 1.724
S8:C3: 1.719

angle: value (degrees)
N1-C2-C3: 110.5
C2-C3-C4: 127.9
C2-C3-S8: 120.9
C4-C3-S8: 111.2
C3-C4-C5: 113.0
C4-C5-C6: 112.3
C5-C6-S7: 127.0
C5-C6-S8: 111.5
S7-C6-S8: 121.5
C6-S8-C3: 92.0